**Conformers, calculated (gas phase, atoms numbered as in the SMILES, hydrogens last, from a machine-learned potential, ±0.4 kJ/mol)**

C=C[C@@H]1C[C@@](F)(S/C=C/c2ccccn2)CN1

conformer: shape | ΔE (kJ/mol)
- 1: C1-C2-C3-C4 -11°; C4-C5-S7-C8 176°; C5-S7-C8-C9 -161°; C8-C9-C10-C11 177° | 0.00
- 2: C1-C2-C3-C4 131°; C4-C5-S7-C8 176°; C5-S7-C8-C9 -161°; C8-C9-C10-C11 178° | 0.16
- 3: C1-C2-C3-C4 -125°; C4-C5-S7-C8 -54°; C5-S7-C8-C9 156°; C8-C9-C10-C11 -179° | 1.33
- 4: C1-C2-C3-C4 -9°; C4-C5-S7-C8 -58°; C5-S7-C8-C9 159°; C8-C9-C10-C11 -178° | 1.93
- 5: C1-C2-C3-C4 132°; C4-C5-S7-C8 -56°; C5-S7-C8-C9 165°; C8-C9-C10-C11 -176° | 2.52

C=C[C@@H]1C[C@](F)(S/C=C/c2ccccn2)CN1

- 1: C1-C2-C3-C4 124°; C4-C5-S7-C8 -178°; C5-S7-C8-C9 155°; C8-C9-C10-C11 -179° | 0.00
- 2: C1-C2-C3-C4 129°; C4-C5-S7-C8 55°; C5-S7-C8-C9 -156°; C8-C9-C10-C11 178° | 3.63
- 3: C1-C2-C3-C4 111°; C4-C5-S7-C8 58°; C5-S7-C8-C9 -160°; C8-C9-C10-C11 178° | 3.93
- 4: C1-C2-C3-C4 -119°; C4-C5-S7-C8 61°; C5-S7-C8-C9 -149°; C8-C9-C10-C11 10° | 5.77
- 5: C1-C2-C3-C4 -20°; C4-C5-S7-C8 53°; C5-S7-C8-C9 -154°; C8-C9-C10-C11 180° | 6.46

COc1nc(B(O)OCCO)c(S(C)(=O)=O)[nH]1

- 1: C1-O2-C3-N4 178°; N4-C5-B6-O7 -11°; C5-B6-O7-H21 2°; C5-B6-O8-C9 169°; B6-O8-C9-C10 -111°; hydrogen bond O11-H···O16 2.01 Å | 0.00
- 2: C1-O2-C3-N4 1°; N4-C5-B6-O7 -160°; C5-B6-O7-H21 6°; C5-B6-O8-C9 7°; B6-O8-C9-C10 165°; hydrogen bond O7-H···O15 1.89 Å | 3.85
- 3: C1-O2-C3-N4 0°; N4-C5-B6-O7 -167°; C5-B6-O7-H21 6°; C5-B6-O8-C9 -179°; B6-O8-C9-C10 178°; hydrogen bond O7-H···O15 1.86 Å | 6.85
- 4: C1-O2-C3-N4 1°; N4-C5-B6-O7 -157°; C5-B6-O7-H21 6°; C5-B6-O8-C9 6°; B6-O8-C9-C10 -136°; hydrogen bond O7-H···O16 1.90 Å | 6.96
- 5: C1-O2-C3-N4 1°; N4-C5-B6-O7 147°; C5-B6-O7-H21 176°; C5-B6-O8-C9 -2°; B6-O8-C9-C10 145° | 20.65

CC(=O)NCC(=O)O/N=C/C(C)(C)C

- 1: C1-C2-N4-C5 -180°; C2-N4-C5-C6 179°; N4-C5-C6-O7 0°; C5-C6-O8-N9 0°; C6-O8-N9-C10 180° | 0.00
- 2: C1-C2-N4-C5 -178°; C2-N4-C5-C6 180°; N4-C5-C6-O7 0°; C5-C6-O8-N9 180°; C6-O8-N9-C10 178° | 2.62
- 3: C1-C2-N4-C5 -174°; C2-N4-C5-C6 167°; N4-C5-C6-O7 0°; C5-C6-O8-N9 180°; C6-O8-N9-C10 -178° | 3.17

CC(=O)NCC(=O)O/N=C\C(C)(C)C

- 1: C1-C2-N4-C5 178°; C2-N4-C5-C6 -177°; N4-C5-C6-O7 0°; C5-C6-O8-N9 0°; C6-O8-N9-C10 179° | 0.00
- 2: C1-C2-N4-C5 180°; C2-N4-C5-C6 179°; N4-C5-C6-O7 0°; C5-C6-O8-N9 180°; C6-O8-N9-C10 -180° | 4.12
- 3: C1-C2-N4-C5 166°; C2-N4-C5-C6 -85°; N4-C5-C6-O7 -6°; C5-C6-O8-N9 1°; C6-O8-N9-C10 -176° | 4.58
- 4: C1-C2-N4-C5 -167°; C2-N4-C5-C6 92°; N4-C5-C6-O7 13°; C5-C6-O8-N9 -173°; C6-O8-N9-C10 -168° | 8.23